Conformers of c1ccc2cc(CNc3nnc[nH]3)ccc2c1 (computed, isolated molecules, atoms numbered as in the SMILES, hydrogens last, ±0.004 eV)

conformer	shape	energy above the lowest (eV)
1	C5-C6-C7-N8 130°; C6-C7-N8-C9 -74°; C7-N8-C9-N10 -137°	0.000
2	C5-C6-C7-N8 129°; C6-C7-N8-C9 -73°; C7-N8-C9-N10 -132°	0.001
3	C5-C6-C7-N8 -26°; C6-C7-N8-C9 -78°; C7-N8-C9-N10 -137°	0.017
4	C5-C6-C7-N8 -99°; C6-C7-N8-C9 -83°; C7-N8-C9-N10 -14°	0.048